Geometry and vibrations, calculated (isolated molecules, Å, at the energy minimum)

CC(C)(C)[C@H]1N[C@@H](Nc2ccsc2)C[C@@H]1C(F)F, C13H20F2N2S

38
C13H20F2N2S
H -0.4995 -2.9225 -0.2062
C 1.3465 2.3026 1.2519
H -2.9108 1.5322 -5.5999
C -0.0073 -1.9516 -0.1785
F -1.9164 -1.6625 1.9754
H -0.6216 -3.1375 2.2698
C -0.6346 -2.0479 2.2430
C 0.3271 -1.4704 1.2354
C -2.7427 1.1562 -4.6054
H 2.9142 -0.7145 0.6334
H -3.2217 0.6088 -1.1735
C -0.8844 -0.8438 -0.7363
H 0.5444 2.6631 1.8993
N -0.9402 -0.8587 -2.1739
S -3.7986 1.5807 -3.3327
H 1.2069 0.8678 3.5891
C 0.2464 0.0759 1.1660
H 1.0857 2.5231 0.2172
H 2.8932 1.1249 3.1292
H -0.4686 0.4220 1.9218
H 2.3836 0.5054 -0.5345
C -1.7470 0.3264 -4.1848
H -0.8405 1.1588 -0.2309
F -0.3490 -1.5974 3.4941
H 3.5927 0.9057 0.6930
C -2.9008 0.6539 -2.2001
C 2.6783 0.3430 0.5012
C -1.8333 0.0264 -2.7907
H -1.9095 -0.9724 -0.3769
C 1.9914 0.5569 2.8981
H 0.9034 -2.0109 -0.7758
H -0.0141 -0.7836 -2.5723
N -0.2374 0.3495 -0.1935
H 2.2031 -0.4953 3.0890
C 1.5756 0.8045 1.4498
H -0.9808 -0.0718 -4.8334
H 2.2510 2.8596 1.4980
H 1.3156 -1.8065 1.5445

Harmonic vibrations (cm^-1): 31, 37, 48, 62, 78, 86, 135, 170, 181, 219, 236, 248, 261, 267, 277, 285, 315, 327, 367, 383, 443, 456, 460, 485, 510, 545, 578, 619, 627, 651, 662, 680, 719, 730, 774, 802, 824, 859, 885, 891, 896, 932, 949, 952, 959, 968, 977, 1010, 1020, 1030, 1046, 1063, 1094, 1098, 1137, 1154, 1164, 1174, 1217, 1229, 1232, 1253, 1258, 1270, 1296, 1314, 1322, 1340, 1377, 1384, 1392, 1396, 1404, 1408, 1422, 1425, 1431, 1455, 1465, 1486, 1488, 1492, 1498, 1510, 1515, 1527, 1533, 1605, 2995, 3023, 3028, 3032, 3032, 3058, 3086, 3095, 3098, 3099, 3106, 3109, 3113, 3116, 3120, 3209, 3249, 3255, 3545, 3558
Zero-point energy: 201.2 kcal/mol
Entropy at 298.15 K (vibrations below 60 cm^-1 counted as 60): 572.2 J/(mol K)
Rotational constants (GHz): 0.640, 0.197, 0.177

C=C/C=C/C=C/CCO, C8H12O

21
C8H12O
C -1.2023 0.6085 -0.1484
C 3.3396 -3.4815 0.3115
H -1.1855 1.9643 -1.7911
H 0.4486 0.2781 -1.4027
C 0.5033 -1.1179 0.2541
H -2.2875 3.8281 -0.6944
C 2.2119 -2.8477 0.6608
H -1.7228 0.3044 0.7529
H 3.7398 -4.2902 0.9040
H 1.6840 -3.1510 1.5582
O -2.8180 2.7345 0.9881
H 2.1577 -1.4522 -0.9991
C 1.6348 -1.7577 -0.0980
H -0.9315 3.2866 0.3154
H -2.7977 1.4857 -1.2601
H -2.8561 3.5009 1.5612
C -1.9141 3.0080 -0.0752
H -0.0181 -1.4254 1.1554
C -1.7954 1.7477 -0.9123
C -0.0751 -0.0270 -0.5013
H 3.8845 -3.1962 -0.5787

Harmonic vibrations (cm^-1): 41, 72, 93, 132, 138, 215, 244, 270, 274, 344, 394, 462, 528, 562, 658, 828, 847, 892, 915, 917, 955, 961, 1002, 1037, 1067, 1094, 1110, 1157, 1170, 1216, 1254, 1260, 1302, 1315, 1319, 1328, 1345, 1383, 1450, 1457, 1475, 1529, 1632, 1682, 1698, 3008, 3031, 3054, 3087, 3134, 3140, 3145, 3148, 3157, 3162, 3244, 3860
Zero-point energy: 113.2 kcal/mol
Entropy at 298.15 K (vibrations below 60 cm^-1 counted as 60): 423.7 J/(mol K)
Rotational constants (GHz): 7.194, 0.433, 0.420

C=C/C=C/C=C\CCO, C8H12O

21
C8H12O
C 2.2548 0.9854 -0.1722
H 0.0575 2.2215 0.2158
H -1.7253 -1.7248 1.2686
H -0.0801 -0.3476 -0.9112
H 3.3425 0.9001 -0.1296
C 1.6605 0.4373 1.0880
H -4.0446 -2.8545 -1.4710
H 0.2001 -0.5840 2.1761
C -1.4521 -1.4071 0.2669
O 0.4988 2.6411 -0.5285
H 2.3588 2.8464 -1.2589
C -0.3387 -0.6686 0.0907
C -2.3225 -1.8173 -0.8150
H -2.0499 -1.4906 -1.8121
C -3.4200 -2.5655 -0.6394
H 2.1874 0.6726 2.0060
H 2.2587 3.0397 0.4937
H 1.9160 0.4301 -1.0458
C 0.5191 -0.2688 1.1885
C 1.8913 2.4565 -0.3571
H -3.7123 -2.9019 0.3466

Harmonic vibrations (cm^-1): 35, 80, 105, 126, 168, 217, 247, 288, 384, 412, 426, 467, 535, 624, 663, 775, 857, 884, 905, 920, 962, 963, 1001, 1006, 1035, 1064, 1093, 1142, 1189, 1209, 1233, 1270, 1294, 1318, 1331, 1348, 1382, 1422, 1432, 1465, 1492, 1519, 1624, 1677, 1685, 3008, 3047, 3102, 3109, 3140, 3143, 3148, 3159, 3163, 3172, 3244, 3801
Zero-point energy: 113.7 kcal/mol
Entropy at 298.15 K (vibrations below 60 cm^-1 counted as 60): 416.0 J/(mol K)
Rotational constants (GHz): 3.523, 0.637, 0.576

C=C/C=C\C=C/CCO, C8H12O

21
C8H12O
H -1.8255 -2.0738 0.8323
C -3.9973 -1.4152 -0.5316
H 3.6266 0.9430 1.6104
C 0.0204 0.3390 -0.7912
C -1.6445 -1.2653 0.1335
H 1.4337 1.6574 -1.5634
H -4.8347 -1.0907 -1.1307
H 2.9019 2.2998 0.7430
O 1.6825 1.2225 2.0295
H 0.3492 -1.1700 0.7333
H -4.1673 -2.2191 0.1724
C 2.7336 1.2728 1.0836
C 2.4700 0.3653 -0.1155
C -0.3969 -0.7505 0.0721
H -0.7373 0.7998 -1.4117
H 2.3471 -0.6563 0.2410
H -2.6586 -0.0480 -1.3702
H 3.3491 0.3849 -0.7630
C -2.7893 -0.8477 -0.6530
H 0.8649 1.4276 1.5669
C 1.2726 0.8246 -0.8880

Harmonic vibrations (cm^-1): 34, 58, 115, 125, 148, 231, 253, 324, 360, 389, 420, 529, 536, 665, 701, 781, 832, 856, 896, 927, 929, 975, 1001, 1008, 1024, 1036, 1091, 1119, 1183, 1208, 1237, 1266, 1291, 1328, 1347, 1382, 1388, 1424, 1437, 1491, 1493, 1519, 1610, 1670, 1684, 3007, 3047, 3102, 3109, 3148, 3149, 3156, 3174, 3185, 3193, 3245, 3802
Zero-point energy: 113.9 kcal/mol
Entropy at 298.15 K (vibrations below 60 cm^-1 counted as 60): 416.4 J/(mol K)
Rotational constants (GHz): 4.196, 0.625, 0.583